Bond dissociation enthalpies, computed (isolated molecules, 298.15 K, some bonds left out, machine-learned potential, ±0.5 kcal/mol):

**C=CC(C1CO1)S(C)=O**

{"bond": "C-H", "radicals_formed": "[CH]=CC(C1CO1)S(C)=O + hydrogen atom, [H]", "bond_dissociation_enthalpy_kcal_per_mol": 112.2}
{"bond": "C-H", "radicals_formed": "C=[C]C(C1CO1)S(C)=O + hydrogen atom, [H]", "bond_dissociation_enthalpy_kcal_per_mol": 109.1}
{"bond": "C-H", "radicals_formed": "C=CC(C1[CH]O1)S(C)=O + hydrogen atom, [H]", "bond_dissociation_enthalpy_kcal_per_mol": 105.2}
{"bond": "C-H", "radicals_formed": "C=CC([C]1CO1)S(C)=O + hydrogen atom, [H]", "bond_dissociation_enthalpy_kcal_per_mol": 102.8}
{"bond": "C-H", "radicals_formed": "[CH2]S(=O)C(C=C)C1CO1 + hydrogen atom, [H]", "bond_dissociation_enthalpy_kcal_per_mol": 101.8}
{"bond": "C-C", "radicals_formed": "vinyl radical, [CH]=C + CS(=O)[CH]C1CO1", "bond_dissociation_enthalpy_kcal_per_mol": 98.7}
{"bond": "C-H", "radicals_formed": "C=C[C](C1CO1)S(C)=O + hydrogen atom, [H]", "bond_dissociation_enthalpy_kcal_per_mol": 84.0}
{"bond": "C-C", "radicals_formed": "C=C[CH]S(C)=O + [CH]1CO1", "bond_dissociation_enthalpy_kcal_per_mol": 81.9}
{"bond": "C-S", "radicals_formed": "C=CC([S]=O)C1CO1 + methyl radical, [CH3]", "bond_dissociation_enthalpy_kcal_per_mol": 55.6}
{"bond": "C-S", "radicals_formed": "C=C[CH]C1CO1 + C[S]=O", "bond_dissociation_enthalpy_kcal_per_mol": 38.9}

**CS(=O)(=O)c1nccc(-c2ccccc2)n1**

{"bond": "C-C", "radicals_formed": "CS(=O)(=O)c1n[c]ccn1 + phenyl radical, [c]1ccccc1", "bond_dissociation_enthalpy_kcal_per_mol": 116.5}
{"bond": "C-H", "radicals_formed": "CS(=O)(=O)c1nc[c]c(-c2ccccc2)n1 + hydrogen atom, [H]", "bond_dissociation_enthalpy_kcal_per_mol": 113.4}
{"bond": "C-H", "radicals_formed": "CS(=O)(=O)c1nccc(-c2c[c]ccc2)n1 + hydrogen atom, [H]", "bond_dissociation_enthalpy_kcal_per_mol": 113.1}
{"bond": "C-H", "radicals_formed": "CS(=O)(=O)c1nccc(-c2cc[c]cc2)n1 + hydrogen atom, [H]", "bond_dissociation_enthalpy_kcal_per_mol": 113.0}
{"bond": "C-H", "radicals_formed": "CS(=O)(=O)c1nccc(-c2[c]cccc2)n1 + hydrogen atom, [H]", "bond_dissociation_enthalpy_kcal_per_mol": 111.5}
{"bond": "C-H", "radicals_formed": "CS(=O)(=O)c1n[c]cc(-c2ccccc2)n1 + hydrogen atom, [H]", "bond_dissociation_enthalpy_kcal_per_mol": 108.4}
{"bond": "C-H", "radicals_formed": "[CH2]S(=O)(=O)c1nccc(-c2ccccc2)n1 + hydrogen atom, [H]", "bond_dissociation_enthalpy_kcal_per_mol": 105.2}
{"bond": "C-S", "radicals_formed": "C[S](=O)=O + [c]1nccc(-c2ccccc2)n1", "bond_dissociation_enthalpy_kcal_per_mol": 74.2}
{"bond": "C-S", "radicals_formed": "methyl radical, [CH3] + O=[S](=O)c1nccc(-c2ccccc2)n1", "bond_dissociation_enthalpy_kcal_per_mol": 73.5}

**CC(=O)c1oc(S)cc1CN**

{"bond": "C-H", "radicals_formed": "CC(=O)c1oc(S)[c]c1CN + hydrogen atom, [H]", "bond_dissociation_enthalpy_kcal_per_mol": 120.8}
{"bond": "C-C", "radicals_formed": "acetyl radical, C[C]=O + NCc1[c]oc(S)c1", "bond_dissociation_enthalpy_kcal_per_mol": 107.1}
{"bond": "C-C", "radicals_formed": "CC(=O)c1[c]cc(S)o1 + [CH2]N", "bond_dissociation_enthalpy_kcal_per_mol": 104.5}
{"bond": "N-H", "radicals_formed": "CC(=O)c1oc(S)cc1C[NH] + hydrogen atom, [H]", "bond_dissociation_enthalpy_kcal_per_mol": 100.1}
{"bond": "C-H", "radicals_formed": "[CH2]C(=O)c1oc(S)cc1CN + hydrogen atom, [H]", "bond_dissociation_enthalpy_kcal_per_mol": 96.6}
{"bond": "C-S", "radicals_formed": "CC(=O)c1o[c]cc1CN + sulfanyl radical, [SH]", "bond_dissociation_enthalpy_kcal_per_mol": 93.4}
{"bond": "C-C", "radicals_formed": "methyl radical, [CH3] + NCc1cc(S)oc1[C]=O", "bond_dissociation_enthalpy_kcal_per_mol": 87.0}
{"bond": "C-N", "radicals_formed": "[CH2]c1cc(S)oc1C(C)=O + amino radical, [NH2]", "bond_dissociation_enthalpy_kcal_per_mol": 72.4}
{"bond": "C-H", "radicals_formed": "CC(=O)c1oc(S)cc1[CH]N + hydrogen atom, [H]", "bond_dissociation_enthalpy_kcal_per_mol": 72.3}
{"bond": "S-H", "radicals_formed": "CC(=O)c1oc([S])cc1CN + hydrogen atom, [H]", "bond_dissociation_enthalpy_kcal_per_mol": 72.2}

**CC(=O)c1ncc(F)cn1**

{"bond": "C-F", "radicals_formed": "CC(=O)c1nc[c]cn1 + fluorine atom, [F]", "bond_dissociation_enthalpy_kcal_per_mol": 125.1}
{"bond": "C-H", "radicals_formed": "CC(=O)c1n[c]c(F)cn1 + hydrogen atom, [H]", "bond_dissociation_enthalpy_kcal_per_mol": 107.1}
{"bond": "C-H", "radicals_formed": "[CH2]C(=O)c1ncc(F)cn1 + hydrogen atom, [H]", "bond_dissociation_enthalpy_kcal_per_mol": 95.5}
{"bond": "C-C", "radicals_formed": "acetyl radical, C[C]=O + Fc1cn[c]nc1", "bond_dissociation_enthalpy_kcal_per_mol": 92.0}
{"bond": "C-C", "radicals_formed": "methyl radical, [CH3] + O=[C]c1ncc(F)cn1", "bond_dissociation_enthalpy_kcal_per_mol": 87.0}

**O=C(O)c1ccc(CO)cn1**

{"bond": "C-H", "radicals_formed": "O=C(O)c1[c]cc(CO)cn1 + hydrogen atom, [H]", "bond_dissociation_enthalpy_kcal_per_mol": 115.7}
{"bond": "C-O", "radicals_formed": "O=[C]c1ccc(CO)cn1 + hydroxyl radical, [OH]", "bond_dissociation_enthalpy_kcal_per_mol": 112.8}
{"bond": "O-H", "radicals_formed": "[O]C(=O)c1ccc(CO)cn1 + hydrogen atom, [H]", "bond_dissociation_enthalpy_kcal_per_mol": 112.7}
{"bond": "C-H", "radicals_formed": "O=C(O)c1c[c]c(CO)cn1 + hydrogen atom, [H]", "bond_dissociation_enthalpy_kcal_per_mol": 112.7}
{"bond": "C-H", "radicals_formed": "O=C(O)c1ccc(CO)[c]n1 + hydrogen atom, [H]", "bond_dissociation_enthalpy_kcal_per_mol": 108.4}
{"bond": "O-H", "radicals_formed": "[O]Cc1ccc(C(=O)O)nc1 + hydrogen atom, [H]", "bond_dissociation_enthalpy_kcal_per_mol": 105.7}
{"bond": "C-C", "radicals_formed": "O=[C]O + OCc1cc[c]nc1", "bond_dissociation_enthalpy_kcal_per_mol": 102.7}
{"bond": "C-C", "radicals_formed": "O=C(O)c1cc[c]cn1 + [CH2]O", "bond_dissociation_enthalpy_kcal_per_mol": 100.4}
{"bond": "C-H", "radicals_formed": "O=C(O)c1ccc([CH]O)cn1 + hydrogen atom, [H]", "bond_dissociation_enthalpy_kcal_per_mol": 81.4}
{"bond": "C-O", "radicals_formed": "[CH2]c1ccc(C(=O)O)nc1 + hydroxyl radical, [OH]", "bond_dissociation_enthalpy_kcal_per_mol": 80.6}

**Oc1cncnc1O**

{"bond": "C-O", "radicals_formed": "Oc1[c]ncnc1 + hydroxyl radical, [OH]", "bond_dissociation_enthalpy_kcal_per_mol": 115.1}
{"bond": "C-O", "radicals_formed": "hydroxyl radical, [OH] + Oc1[c]cncn1", "bond_dissociation_enthalpy_kcal_per_mol": 113.1}
{"bond": "C-H", "radicals_formed": "Oc1cn[c]nc1O + hydrogen atom, [H]", "bond_dissociation_enthalpy_kcal_per_mol": 110.3}
{"bond": "C-H", "radicals_formed": "Oc1[c]ncnc1O + hydrogen atom, [H]", "bond_dissociation_enthalpy_kcal_per_mol": 109.0}
{"bond": "O-H", "radicals_formed": "[O]c1ncncc1O + hydrogen atom, [H]", "bond_dissociation_enthalpy_kcal_per_mol": 91.7}
{"bond": "O-H", "radicals_formed": "[O]c1cncnc1O + hydrogen atom, [H]", "bond_dissociation_enthalpy_kcal_per_mol": 86.8}

**O=C(O)C(=O)CCCl**

{"bond": "C-O", "radicals_formed": "O=[C]C(=O)CCCl + hydroxyl radical, [OH]", "bond_dissociation_enthalpy_kcal_per_mol": 107.9}
{"bond": "C-H", "radicals_formed": "O=C(O)C(=O)C[CH]Cl + hydrogen atom, [H]", "bond_dissociation_enthalpy_kcal_per_mol": 97.5}
{"bond": "C-H", "radicals_formed": "O=C(O)C(=O)[CH]CCl + hydrogen atom, [H]", "bond_dissociation_enthalpy_kcal_per_mol": 91.3}
{"bond": "C-C", "radicals_formed": "O=[C]C(=O)O + [CH2]CCl", "bond_dissociation_enthalpy_kcal_per_mol": 86.3}
{"bond": "C-Cl", "radicals_formed": "[CH2]CC(=O)C(=O)O + chlorine atom, [Cl]", "bond_dissociation_enthalpy_kcal_per_mol": 83.1}
{"bond": "C-C", "radicals_formed": "O=[C]O + O=[C]CCCl", "bond_dissociation_enthalpy_kcal_per_mol": 80.6}
{"bond": "C-C", "radicals_formed": "[CH2]C(=O)C(=O)O + [CH2]Cl", "bond_dissociation_enthalpy_kcal_per_mol": 80.1}

**COCOB(O)O**

{"bond": "B-O", "radicals_formed": "COCO[B]O + hydroxyl radical, [OH]", "bond_dissociation_enthalpy_kcal_per_mol": 148.0}
{"bond": "B-O", "radicals_formed": "COC[O] + O[B]O", "bond_dissociation_enthalpy_kcal_per_mol": 134.0}
{"bond": "O-H", "radicals_formed": "COCOB([O])O + hydrogen atom, [H]", "bond_dissociation_enthalpy_kcal_per_mol": 119.7}
{"bond": "C-O", "radicals_formed": "[CH2]OC + [O]B(O)O", "bond_dissociation_enthalpy_kcal_per_mol": 98.4}
{"bond": "C-H", "radicals_formed": "[CH2]OCOB(O)O + hydrogen atom, [H]", "bond_dissociation_enthalpy_kcal_per_mol": 97.4}
{"bond": "C-H", "radicals_formed": "CO[CH]OB(O)O + hydrogen atom, [H]", "bond_dissociation_enthalpy_kcal_per_mol": 96.9}
{"bond": "C-O", "radicals_formed": "methoxy radical, C[O] + [CH2]OB(O)O", "bond_dissociation_enthalpy_kcal_per_mol": 88.8}
{"bond": "C-O", "radicals_formed": "methyl radical, [CH3] + [O]COB(O)O", "bond_dissociation_enthalpy_kcal_per_mol": 82.3}